Calculated positions (bohr), relaxed molecules. Atoms in the order of the SMILES, hydrogens last

C[S@](=O)/C=N/C[SiH3]:

C4=N5 E: S2 and C6 on opposite sides

16
C[S@](=O)/C=N/C[SiH3]
C 0.893 4.982 1.710
S -1.944 4.126 0.062
O -4.135 4.857 1.645
C -1.607 0.761 0.485
N 0.469 -0.354 0.136
C 0.512 -3.092 0.338
Si 0.937 -4.501 -2.910
H 1.076 7.020 1.562
H 2.472 4.022 0.810
H 0.691 4.408 3.673
H -3.408 -0.128 0.985
H -1.198 -3.852 1.227
H 2.134 -3.635 1.489
H 3.323 -3.600 -4.022
H -1.206 -3.732 -4.517
H 0.990 -7.279 -2.678

C#CC/C=C\CO[C@H](C=C)COC:

C8 [C@H]: H21, C9, C11 anticlockwise seen from O7
C4=C5 Z: C3 and C6 on the same side

29
C#CC/C=C\CO[C@H](C=C)COC
C 5.222 1.101 -3.286
C 4.615 -0.797 -2.183
C 3.827 -3.100 -0.862
C 1.504 -4.224 -2.064
C -0.752 -4.513 -0.969
C -1.438 -3.742 1.668
O -2.947 -1.512 1.690
C -1.599 0.692 0.992
C 0.023 1.727 3.078
C -0.064 0.947 5.469
C -3.625 2.591 0.198
O -2.623 4.943 -0.546
C -1.465 4.867 -2.948
H 5.786 2.766 -4.253
H 3.509 -2.651 1.120
H 5.374 -4.464 -0.938
H 1.729 -4.791 -4.018
H -2.277 -5.290 -2.091
H -2.609 -5.189 2.545
H 0.233 -3.479 2.847
H -0.398 0.287 -0.644
H 1.293 3.236 2.530
H -1.344 -0.537 6.049
H 1.126 1.795 6.894
H -4.747 1.756 -1.327
H -4.854 2.949 1.809
H -2.752 4.073 -4.360
H -1.017 6.804 -3.459
H 0.274 3.754 -2.942